## Conformers (computed, isolated molecules, atoms numbered as in the SMILES, hydrogens last, machine-learned potential, ±0.004 eV)

### CC(C)(CC(=O)O)[C@@H]1[C@@H](Cc2cnon2)C[C@H](SCO)[C@H]1CO

conformer	shape	energy above the lowest (eV)
1	C1-C2-C4-C5 -58°; C2-C4-C5-O6 -6°; C4-C5-O7-H32 178°; C1-C2-C8-C9 -63°; C8-C9-C10-C11 -176°	0.000
2	C1-C2-C4-C5 53°; C2-C4-C5-O6 74°; C4-C5-O7-H32 179°; C1-C2-C8-C9 -66°; C8-C9-C10-C11 165°; hydrogen bond O20-H···N15 2.25 Å	0.013
3	C1-C2-C4-C5 166°; C2-C4-C5-O6 114°; C4-C5-O7-H32 -178°; C1-C2-C8-C9 177°; C8-C9-C10-C11 -61°	0.059
4	C1-C2-C4-C5 -175°; C2-C4-C5-O6 99°; C4-C5-O7-H32 -179°; C1-C2-C8-C9 -167°; C8-C9-C10-C11 58°; hydrogen bond O20-H···O6 1.93 Å	0.071
5	C1-C2-C4-C5 71°; C2-C4-C5-O6 93°; C4-C5-O7-H32 180°; C1-C2-C8-C9 -173°; C8-C9-C10-C11 57°	0.086

### CC(C)(CC(=O)O)[C@@H]1CCCC[C@@H]2[C@H]1C[C@]1(C)CCCC[C@@H]21

conformer	shape	energy above the lowest (eV)
1	C1-C2-C4-C5 175°; C2-C4-C5-O6 -73°; C4-C5-O7-H31 180°; C1-C2-C8-C9 -165°; C15 on C16 equatorial; C17 on C16 axial; C13 on C22 equatorial	0.000
2	C1-C2-C4-C5 180°; C2-C4-C5-O6 1°; C4-C5-O7-H31 180°; C1-C2-C8-C9 76°; C15 on C16 equatorial; C17 on C16 axial; C13 on C22 equatorial	0.003
3	C1-C2-C4-C5 -67°; C2-C4-C5-O6 64°; C4-C5-O7-H31 -179°; C1-C2-C8-C9 -178°; C15 on C16 equatorial; C17 on C16 axial; C13 on C22 equatorial	0.004
4	C1-C2-C4-C5 46°; C2-C4-C5-O6 70°; C4-C5-O7-H31 180°; C1-C2-C8-C9 -56°; C15 on C16 equatorial; C17 on C16 axial; C13 on C22 equatorial	0.012
5	C1-C2-C4-C5 -75°; C2-C4-C5-O6 81°; C4-C5-O7-H31 178°; C1-C2-C8-C9 -176°; C15 on C16 equatorial; C17 on C16 axial; C13 on C22 equatorial	0.025

### CC(C)(CC(=O)O)[C@@H]1CCCC[C@@H]2[C@H]1C[C@]1(C)CCCC[C@H]21

conformer	shape	energy above the lowest (eV)
1	C1-C2-C4-C5 172°; C2-C4-C5-O6 24°; C4-C5-O7-H31 -177°; C1-C2-C8-C9 74°; C15 on C16 axial; C17 on C16 equatorial; C13 on C22 equatorial	0.000
2	C1-C2-C4-C5 173°; C2-C4-C5-O6 78°; C4-C5-O7-H31 179°; C1-C2-C8-C9 52°	0.001
3	C1-C2-C4-C5 47°; C2-C4-C5-O6 76°; C4-C5-O7-H31 179°; C1-C2-C8-C9 173°	0.009
4	C1-C2-C4-C5 77°; C2-C4-C5-O6 -32°; C4-C5-O7-H31 178°; C1-C2-C8-C9 -167°; C15 on C16 axial; C17 on C16 equatorial; C13 on C22 equatorial	0.020
5	C1-C2-C4-C5 45°; C2-C4-C5-O6 79°; C4-C5-O7-H31 179°; C1-C2-C8-C9 50°	0.020

### CC(C)(CC(=O)O)CC1(CCCCc2nnc[nH]2)CC1

conformer	shape	energy above the lowest (eV)
1	C1-C2-C4-C5 85°; C2-C4-C5-O6 124°; C4-C5-O7-H29 -178°; C1-C2-C8-C9 65°; C2-C8-C9-C10 66°; hydrogen bond N18-H···O6 2.10 Å	0.000
2	C1-C2-C4-C5 -72°; C2-C4-C5-O6 45°; C4-C5-O7-H29 170°; C1-C2-C8-C9 -60°; C2-C8-C9-C10 71°; hydrogen bond O7-H···N16 2.00 Å	0.018
3	C1-C2-C4-C5 -65°; C2-C4-C5-O6 78°; C4-C5-O7-H29 179°; C1-C2-C8-C9 -164°; C2-C8-C9-C10 -61°	0.113
4	C1-C2-C4-C5 -60°; C2-C4-C5-O6 3°; C4-C5-O7-H29 -179°; C1-C2-C8-C9 166°; C2-C8-C9-C10 59°	0.123
5	C1-C2-C4-C5 -180°; C2-C4-C5-O6 -2°; C4-C5-O7-H29 179°; C1-C2-C8-C9 -44°; C2-C8-C9-C10 -63°	0.157

### CC(C)(CC(=O)O)Oc1cc(Cl)n[nH]1

conformer	shape	energy above the lowest (eV)
1	C1-C2-C4-C5 180°; C2-C4-C5-O6 86°; C4-C5-O7-H23 179°; C1-C2-O8-C9 59°; C2-O8-C9-C10 -91°; hydrogen bond N14-H···O6 2.01 Å	0.000
2	C1-C2-C4-C5 -175°; C2-C4-C5-O6 0°; C4-C5-O7-H23 -179°; C1-C2-O8-C9 -106°; C2-O8-C9-C10 95°; hydrogen bond N14-H···O6 2.16 Å	0.075
3	C1-C2-C4-C5 180°; C2-C4-C5-O6 -81°; C4-C5-O7-H23 -179°; C1-C2-O8-C9 50°; C2-O8-C9-C10 -93°	0.075

### CC(C)(CC(=O)O)c1nc2c([nH]1)CCCC2

conformer	shape	energy above the lowest (eV)
1	C1-C2-C4-C5 160°; C2-C4-C5-O6 -111°; C4-C5-O7-H25 -6°; C1-C2-C8-N9 139°; hydrogen bond O7-H···N9 1.73 Å	0.000
2	C1-C2-C4-C5 -160°; C2-C4-C5-O6 110°; C4-C5-O7-H25 6°; C1-C2-C8-N9 -137°; hydrogen bond O7-H···N9 1.74 Å	0.001
3	C1-C2-C4-C5 -43°; C2-C4-C5-O6 108°; C4-C5-O7-H25 6°; C1-C2-C8-N9 110°; hydrogen bond O7-H···N9 1.75 Å	0.002
4	C1-C2-C4-C5 50°; C2-C4-C5-O6 22°; C4-C5-O7-H25 -178°; C1-C2-C8-N9 114°; hydrogen bond N12-H···O6 1.97 Å	0.064